# Computed enthalpies of isomers (gas phase, 298.15 K, ±1 kJ/mol)

## C5H3F3N4O4

isomer: ΔH relative to the lowest isomer listed (kJ/mol)
NC(=O)c1nc(/C(=N/O)OC(F)(F)F)no1: 0.0
NC(=O)c1nc(/C(=N\O)OC(F)(F)F)no1: 6.5

## C8H11FO

C=CC/C=C/OCC(=C)F: 0.0
C=CC/C=C\OCC(=C)F: 0.8

## C7H12BNO4S

O=C(B(O)O)[C@@H]1C[C@@H]2[C@@H](C[C@]2(O)S)N1: 0.0
O=C(B(O)O)[C@@H]1C[C@H]2[C@@H](C[C@]2(O)S)N1: 97.4
O=C(B(O)O)[C@@H]1C[C@H]2[C@@H](C[C@@]2(O)S)N1: 90.1

## C7H6O5

C=C/C=C(/C(=O)O)C(=O)C(=O)O: 0.7
C=C/C=C(\C(=O)O)C(=O)C(=O)O: 0.0

## C8H10O2

C#CCCO/C=C/C(C)=O: 0.0
C#CCCO/C=C\C(C)=O: 12.3

## C10H14O4

CC(=O)C/C=C\C(=O)OCCC(C)=O: 0.0
CC(=O)C/C=C/C(=O)OCCC(C)=O: 2.7